# Computed reaction enthalpies from bond strengths (gas phase, 298.15 K, bond dissociation enthalpies in kJ/mol, ±2 kJ/mol)

c1ccncc1 + ClCl -> Clc1ccncc1 + Cl: ΔH -123 kJ/mol
  broken: C-H in c1ccncc1 468, Cl-Cl in ClCl 242
  formed: C-Cl in Clc1ccncc1 402, H-Cl in Cl 431

c1cnc(C2CCC2)c(C2CCC2)c1 + O -> OC1CCC1 + c1ccc(C2CCC2)nc1: ΔH 45 kJ/mol
  broken: C-C in c1cnc(C2CCC2)c(C2CCC2)c1 430, O-H in O 496
  formed: C-O in OC1CCC1 409, C-H in c1ccc(C2CCC2)nc1 472

c1cncc(C2CC2)c1 + Br -> Brc1ccc(C2CC2)cn1 + [H][H]: ΔH 54 kJ/mol
  broken: C-H in c1cncc(C2CC2)c1 450, Br-H in Br 365
  formed: C-Br in Brc1ccc(C2CC2)cn1 326, H-H in [H][H] 435

c1cncc(C2CO2)c1 + O -> OC1CO1 + c1ccncc1: ΔH 41 kJ/mol
  broken: C-C in c1cncc(C2CO2)c1 460, O-H in O 496
  formed: C-O in OC1CO1 442, C-H in c1ccncc1 473